Bonds broken and formed, computed (isolated molecules, 298.15 K, bond dissociation enthalpies in kJ/mol, machine-learned potential, ±3 kJ/mol):

CP(C)c1cccc(C=C[Si](C)(C)C)c1 + Cl -> C[Si](C)(C)C=CCl + CP(C)c1ccccc1; broken C-C in CP(C)c1cccc(C=C[Si](C)(C)C)c1 474.1, Cl-H in Cl 431.1; formed C-Cl in C[Si](C)(C)C=CCl 387.4, C-H in CP(C)c1ccccc1 469.2; ΔH 905.2 - 856.6 = 48.6 kJ/mol